## Bond strengths, calculated (isolated molecules, 298.15 K, some bonds left out, ±0.6 kcal/mol)

### C=CC1C=CCCC1c1ccc([N+](=O)[O-])cc1

bond: radicals formed; bond dissociation enthalpy (kcal/mol)
C-C: vinyl radical ([CH]=C) + O=[N+]([O-])c1ccc(C2[CH]C=CCC2)cc1; 84.7
C-C: C=CC1[CH]CCC=C1 + O=[N+]([O-])c1cc[c]cc1; 103.9
C-H: [CH]=CC1C=CCCC1c1ccc([N+](=O)[O-])cc1 + hydrogen atom ([H]); 111.3
C-H: C=[C]C1C=CCCC1c1ccc([N+](=O)[O-])cc1 + hydrogen atom ([H]); 108.5
C-H: C=C[C]1C=CCCC1c1ccc([N+](=O)[O-])cc1 + hydrogen atom ([H]); 73.3
C-H: C=CC1[C]=CCCC1c1ccc([N+](=O)[O-])cc1 + hydrogen atom ([H]); 110.0
C-H: C=CC1C=[C]CCC1c1ccc([N+](=O)[O-])cc1 + hydrogen atom ([H]); 109.6
C-H: C=CC1C=C[CH]CC1c1ccc([N+](=O)[O-])cc1 + hydrogen atom ([H]); 84.0
C-H: C=CC1C=CC[CH]C1c1ccc([N+](=O)[O-])cc1 + hydrogen atom ([H]); 98.9
C-H: C=CC1C=CCC[C]1c1ccc([N+](=O)[O-])cc1 + hydrogen atom ([H]); 87.1
C-H: C=CC1C=CCCC1c1[c]cc([N+](=O)[O-])cc1 + hydrogen atom ([H]); 112.7
C-H: C=CC1C=CCCC1c1c[c]c([N+](=O)[O-])cc1 + hydrogen atom ([H]); 115.3

### C=CC1CCC=CC1C#CC

C-C: vinyl radical ([CH]=C) + CC#CC1[CH]CCC=C1; 100.8
C-C: C=CC1[CH]C=CCC1 + [C]#CC; 107.5
C-C: [C]#CC1C=CCCC1C=C + methyl radical ([CH3]); 125.0
C-H: [CH]=CC1CCC=CC1C#CC + hydrogen atom ([H]); 110.5
C-H: C=[C]C1CCC=CC1C#CC + hydrogen atom ([H]); 108.0
C-H: C=C[C]1CCC=CC1C#CC + hydrogen atom ([H]); 84.6
C-H: C=CC1[CH]CC=CC1C#CC + hydrogen atom ([H]); 99.6
C-H: C=CC1C[CH]C=CC1C#CC + hydrogen atom ([H]); 83.9
C-H: C=CC1CC[C]=CC1C#CC + hydrogen atom ([H]); 109.2
C-H: C=CC1CCC=[C]C1C#CC + hydrogen atom ([H]); 110.2
C-H: C=CC1CCC=C[C]1C#CC + hydrogen atom ([H]); 75.5
C-H: [CH2]C#CC1C=CCCC1C=C + hydrogen atom ([H]); 90.7

### C=CC1CCC=CC1SC

C-C: vinyl radical ([CH]=C) + CSC1[CH]CCC=C1; 98.0
C-S: C=CC1[CH]C=CCC1 + C[S]; 57.5
C-S: C=CC1CCC=CC1[S] + methyl radical ([CH3]); 72.7
C-H: [CH]=CC1CCC=CC1SC + hydrogen atom ([H]); 110.5
C-H: C=[C]C1CCC=CC1SC + hydrogen atom ([H]); 107.9
C-H: C=C[C]1CCC=CC1SC + hydrogen atom ([H]); 83.2
C-H: C=CC1[CH]CC=CC1SC + hydrogen atom ([H]); 99.6
C-H: C=CC1C[CH]C=CC1SC + hydrogen atom ([H]); 83.7
C-H: C=CC1CC[C]=CC1SC + hydrogen atom ([H]); 109.4
C-H: C=CC1CCC=[C]C1SC + hydrogen atom ([H]); 110.4
C-H: C=CC1CCC=C[C]1SC + hydrogen atom ([H]); 79.9
C-H: [CH2]SC1C=CCCC1C=C + hydrogen atom ([H]); 93.5

### C=CC1CCC=CC1c1ccc(C)cc1

C-C: vinyl radical ([CH]=C) + Cc1ccc(C2[CH]CCC=C2)cc1; 100.3
C-C: C=CC1[CH]C=CCC1 + Cc1cc[c]cc1; 87.7
C-C: C=CC1CCC=CC1c1cc[c]cc1 + methyl radical ([CH3]); 103.2
C-H: [CH]=CC1CCC=CC1c1ccc(C)cc1 + hydrogen atom ([H]); 111.4
C-H: C=[C]C1CCC=CC1c1ccc(C)cc1 + hydrogen atom ([H]); 107.9
C-H: C=C[C]1CCC=CC1c1ccc(C)cc1 + hydrogen atom ([H]); 84.7
C-H: C=CC1[CH]CC=CC1c1ccc(C)cc1 + hydrogen atom ([H]); 99.2
C-H: C=CC1C[CH]C=CC1c1ccc(C)cc1 + hydrogen atom ([H]); 83.9
C-H: C=CC1CC[C]=CC1c1ccc(C)cc1 + hydrogen atom ([H]); 109.3
C-H: C=CC1CCC=[C]C1c1ccc(C)cc1 + hydrogen atom ([H]); 109.7
C-H: C=CC1CCC=C[C]1c1ccc(C)cc1 + hydrogen atom ([H]); 78.0
C-H: C=CC1CCC=CC1c1[c]cc(C)cc1 + hydrogen atom ([H]); 112.5
C-H: C=CC1CCC=CC1c1c[c]c(C)cc1 + hydrogen atom ([H]); 112.2
C-H: [CH2]c1ccc(C2C=CCCC2C=C)cc1 + hydrogen atom ([H]); 89.2

### C=CCC1C=CCCC1Oc1ccccc1

C-C: vinyl radical ([CH]=C) + [CH2]C1C=CCCC1Oc1ccccc1; 101.5
C-C: allyl radical ([CH2]C=C) + [CH]1C=CCCC1Oc1ccccc1; 60.7
C-O: C=CCC1[CH]CCC=C1 + phenoxy radical ([O]c1ccccc1); 69.0
C-O: C=CCC1C=CCCC1[O] + phenyl radical ([c]1ccccc1); 102.3
C-H: [CH]=CCC1C=CCCC1Oc1ccccc1 + hydrogen atom ([H]); 111.4
C-H: C=[C]CC1C=CCCC1Oc1ccccc1 + hydrogen atom ([H]); 107.7
C-H: C=C[CH]C1C=CCCC1Oc1ccccc1 + hydrogen atom ([H]); 86.7
C-H: C=CC[C]1C=CCCC1Oc1ccccc1 + hydrogen atom ([H]); 83.8
C-H: C=CCC1[C]=CCCC1Oc1ccccc1 + hydrogen atom ([H]); 109.8
C-H: C=CCC1C=[C]CCC1Oc1ccccc1 + hydrogen atom ([H]); 109.8
C-H: C=CCC1C=C[CH]CC1Oc1ccccc1 + hydrogen atom ([H]); 84.2
C-H: C=CCC1C=CC[CH]C1Oc1ccccc1 + hydrogen atom ([H]); 99.6
C-H: C=CCC1C=CCC[C]1Oc1ccccc1 + hydrogen atom ([H]); 95.7
C-H: C=CCC1C=CCCC1Oc1[c]cccc1 + hydrogen atom ([H]); 112.0
C-H: C=CCC1C=CCCC1Oc1c[c]ccc1 + hydrogen atom ([H]); 112.3
C-H: C=CCC1C=CCCC1Oc1cc[c]cc1 + hydrogen atom ([H]); 113.7

### C=CCC1CCC=CC1CCl

C-C: vinyl radical ([CH]=C) + [CH2]C1CCC=CC1CCl; 100.0
C-C: allyl radical ([CH2]C=C) + ClCC1[CH]CCC=C1; 73.7
C-C: C=CCC1[CH]C=CCC1 + [CH2]Cl; 72.2
C-Cl: [CH2]C1C=CCCC1CC=C + chlorine atom ([Cl]); 85.0
C-H: [CH]=CCC1CCC=CC1CCl + hydrogen atom ([H]); 111.2
C-H: C=[C]CC1CCC=CC1CCl + hydrogen atom ([H]); 107.2
C-H: C=C[CH]C1CCC=CC1CCl + hydrogen atom ([H]); 84.0
C-H: C=CC[C]1CCC=CC1CCl + hydrogen atom ([H]); 96.7
C-H: C=CCC1[CH]CC=CC1CCl + hydrogen atom ([H]); 98.6
C-H: C=CCC1C[CH]C=CC1CCl + hydrogen atom ([H]); 83.3
C-H: C=CCC1CC[C]=CC1CCl + hydrogen atom ([H]); 109.4
C-H: C=CCC1CCC=[C]C1CCl + hydrogen atom ([H]); 109.6
C-H: C=CCC1CCC=C[C]1CCl + hydrogen atom ([H]); 82.3
C-H: C=CCC1CCC=CC1[CH]Cl + hydrogen atom ([H]); 97.2

### C=CCC1CCC=CC1OC(F)(F)F

C-C: vinyl radical ([CH]=C) + [CH2]C1CCC=CC1OC(F)(F)F; 101.1
C-C: allyl radical ([CH2]C=C) + FC(F)(F)OC1[CH]CCC=C1; 75.3
C-O: C=CCC1[CH]C=CCC1 + [O]C(F)(F)F; 85.0
C-O: C=CCC1CCC=CC1[O] + F[C](F)F; 105.2
C-F: C=CCC1CCC=CC1O[C](F)F + fluorine atom ([F]); 128.1
C-H: [CH]=CCC1CCC=CC1OC(F)(F)F + hydrogen atom ([H]); 111.2
C-H: C=[C]CC1CCC=CC1OC(F)(F)F + hydrogen atom ([H]); 107.5
C-H: C=C[CH]C1CCC=CC1OC(F)(F)F + hydrogen atom ([H]); 86.6
C-H: C=CC[C]1CCC=CC1OC(F)(F)F + hydrogen atom ([H]); 98.1
C-H: C=CCC1[CH]CC=CC1OC(F)(F)F + hydrogen atom ([H]); 98.9
C-H: C=CCC1C[CH]C=CC1OC(F)(F)F + hydrogen atom ([H]); 84.4
C-H: C=CCC1CC[C]=CC1OC(F)(F)F + hydrogen atom ([H]); 109.8
C-H: C=CCC1CCC=[C]C1OC(F)(F)F + hydrogen atom ([H]); 111.6
C-H: C=CCC1CCC=C[C]1OC(F)(F)F + hydrogen atom ([H]); 86.5

### CC#CC1C=CCCC1

C-C: methyl radical ([CH3]) + [C]#CC1C=CCCC1; 125.0
C-C: [C]#CC + [CH]1C=CCCC1; 107.3
C-H: [CH2]C#CC1C=CCCC1 + hydrogen atom ([H]); 90.8
C-H: CC#C[C]1C=CCCC1 + hydrogen atom ([H]); 75.3
C-H: CC#CC1[C]=CCCC1 + hydrogen atom ([H]); 110.4
C-H: CC#CC1C=[C]CCC1 + hydrogen atom ([H]); 109.2
C-H: CC#CC1C=C[CH]CC1 + hydrogen atom ([H]); 84.0
C-H: CC#CC1C=CC[CH]C1 + hydrogen atom ([H]); 98.8
C-H: CC#CC1[CH]CCC=C1 + hydrogen atom ([H]); 100.3